Proton affinities (calculated, isolated molecules, 298.15 K, ±2 kJ/mol)

**NC1CCC(N)CC1**

{"ion_formed": "NC1CCC([NH3+])CC1", "atom": "N", "proton_affinity_kj_per_mol": 942.4}

**Cc1cc2c(o1)NCC2**

{"ion_formed": "Cc1cc2c(o1)[NH2+]CC2", "atom": "N", "proton_affinity_kj_per_mol": 913.0}